# Enthalpies of isomers of C10H9ClO (computed, isolated molecules, 298.15 K, ±0.9 kJ/mol)

isomer,relative enthalpy (kJ/mol)
O=C[C@H](Cl)/C=C\c1ccccc1,4
O=C[C@H](Cl)/C=C/c1ccccc1,0